# Heats of reaction (computed, gas phase, 298.15 K, ±3 kJ/mol)

reaction: type; ΔH (kJ/mol)
NC(=O)CNc1ccc(Cl)c(F)c1 + hydrogen chloride, Cl -> NC(=O)CNc1cccc(F)c1 + chlorine, ClCl: reverse of the chlorination of the aromatic ring; 110